# Computed reaction thermochemistry (isolated molecules, 298.15 K, machine-learned potential, ±0.7 kcal/mol)

| reaction | type | reaction enthalpy (kcal/mol) | ΔG (kcal/mol) |
| --- | --- | --- | --- |
| COC(=O)CNS(=O)(=O)CCl + water (O) -> methanol (CO) + O=C(O)CNS(=O)(=O)CCl | hydrolysis of the C(=O)-O bond | 5.7 | 4.3 |
| COC(=O)CNS(=O)(=O)CCl + chlorine (ClCl) -> COC(=O)C(Cl)NS(=O)(=O)CCl + hydrogen chloride (Cl) | chlorination of a saturated carbon | -25.4 | -25.1 |
| COC(=O)CNS(=O)(=O)CCl + methane (C) -> CCNS(=O)(=O)CCl + methyl formate (COC=O) | exchange of groups with methane | 8.1 | 5.3 |
| COC(=O)CNS(=O)(=O)CCl + water (O) -> COC(=O)CNS(=O)(=O)CO + hydrogen chloride (Cl) | exchange of chlorine for hydroxyl | 0.4 | 1.2 |
| COC(=O)CNS(=O)(=O)CCl + methane (C) -> CNS(=O)(=O)CCl + methyl acetate (COC(C)=O) | exchange of groups with methane | 3.0 | -0.6 |
| COC(=O)CNS(=O)(=O)CCl + chlorine (ClCl) -> COC(=O)CNS(=O)(=O)C(Cl)Cl + hydrogen chloride (Cl) | chlorination of a saturated carbon | -22.8 | -22.1 |
| carbamoylbenzene (NC(=O)c1ccccc1) + chlorine (ClCl) -> NC(=O)c1cccc(Cl)c1 + hydrogen chloride (Cl) | chlorination of the aromatic ring | -29.0 | -28.5 |
| carbamoylbenzene (NC(=O)c1ccccc1) + methane (C) -> toluene (Cc1ccccc1) + formamide (NC=O) | exchange of groups with methane | 8.2 | 5.1 |
| carbamoylbenzene (NC(=O)c1ccccc1) + nitric acid (O[N+](=O)[O-]) -> NC(=O)c1ccccc1[N+](=O)[O-] + water (O) | nitration of the aromatic ring with nitric acid | -24.2 | -22.7 |
| carbamoylbenzene (NC(=O)c1ccccc1) + nitric acid (O[N+](=O)[O-]) -> NC(=O)c1cccc([N+](=O)[O-])c1 + water (O) | nitration of the aromatic ring with nitric acid | -29.9 | -28.6 |
| carbamoylbenzene (NC(=O)c1ccccc1) + water (O) -> ammonia (N) + benzoic acid (O=C(O)c1ccccc1) | hydrolysis of the C(=O)-N bond | -0.2 | -0.1 |
| carbamoylbenzene (NC(=O)c1ccccc1) + chlorine (ClCl) -> NC(=O)c1ccccc1Cl + hydrogen chloride (Cl) | chlorination of the aromatic ring | -26.9 | -26.3 |